## Computed heats of reaction (isolated molecules, 298.15 K, machine-learned potential, ±3 kJ/mol)

reaction                                                                                          type                                                   heat of reaction (kJ/mol)  ΔG (kJ/mol)
NC(=O)C1CCC(C(F)(F)F)C1 + methane (C) → CC1CCC(C(F)(F)F)C1 + formamide (NC=O)                     exchange of groups with methane                        32                         24
NC(=O)C1CCC(C(F)(F)F)C1 + methane (C) → CC1CCC(C(N)=O)C1 + fluoroform (FC(F)F)                    exchange of groups with methane                        41                         33
NC(=O)C1CCC(C(F)(F)F)C1 + water (O) → ammonia (N) + O=C(O)C1CCC(C(F)(F)F)C1                       hydrolysis of the C(=O)-N bond                         4                          6
NC(=O)C1CCC(C(F)(F)F)C1 + chlorine (ClCl) → NC(=O)C1CCC(Cl)(C(F)(F)F)C1 + hydrogen chloride (Cl)  chlorination of a saturated carbon                     -118                       -113
NC(=O)C1CCC(C(F)(F)F)C1 + chlorine (ClCl) → NC(=O)C1CC(Cl)C(C(F)(F)F)C1 + hydrogen chloride (Cl)  chlorination of a saturated carbon                     -125                       -121
NC(=O)C1CCC(C=O)C1 + hydrogen peroxide (OO) → NC(=O)C1CCC(C(=O)O)C1 + water (O)                   oxidation of the C(=O)-H group with hydrogen peroxide  -371                       -365
NC(=O)C1CCC(C=O)C1 + chlorine (ClCl) → NC(=O)C1CCC(Cl)(C=O)C1 + hydrogen chloride (Cl)            chlorination of a saturated carbon                     -122                       -125
NC(=O)C1CCC(C=O)C1 + methane (C) → CC1CCC(C=O)C1 + formamide (NC=O)                               exchange of groups with methane                        42                         28
NC(=O)C1CCC(C=O)C1 + methylamine (CN) → CN=CC1CCC(C(N)=O)C1 + water (O)                           imine formation with methylamine                       -25                        -19
NC(=O)C1CCC(C=O)C1 + hydrogen cyanide (C#N) → N#CC(O)C1CCC(C(N)=O)C1                              addition of hydrogen cyanide to the carbonyl group     -50                        -9
NC(=O)C1CCC(C=O)C1 + water (O) → ammonia (N) + O=CC1CCC(C(=O)O)C1                                 hydrolysis of the C(=O)-N bond                         9                          7
NC(=O)C1CCC(C=O)C1 + water (O) → NC(=O)C1CCC(C(O)O)C1                                             hydration of the carbonyl group                        -38                        11
NC(=O)C1CCC(C=O)C1 + hydroxylamine (NO) → NC(=O)C1CCC(C=NO)C1 + water (O)                         oxime formation                                        -50                        -44